Computed addition of methanol to the carbonyl group with CO by substituent (isolated molecules, 298.15 K, machine-learned potential, ±0.8 kcal/mol):

substituent: molecule, product, reaction enthalpy (kcal/mol)
chloro: O=C(CCl)Cc1cccs1, COC(O)(CCl)Cc1cccs1, -12.5
trifluoromethoxy: O=C(COC(F)(F)F)Cc1cccs1, COC(O)(COC(F)(F)F)Cc1cccs1, -11.2
H: CC(=O)Cc1cccs1, COC(C)(O)Cc1cccs1, -10.4
4-aminophenyl: Nc1ccc(CC(=O)Cc2cccs2)cc1, COC(O)(Cc1ccc(N)cc1)Cc1cccs1, -9.9
methylthio: CSCC(=O)Cc1cccs1, COC(O)(CSC)Cc1cccs1, -8.8